Bond dissociation enthalpies, computed (gas phase, 298.15 K, from a machine-learned potential, ±0.5 kcal/mol)

CN(C)CC#CCC#N

| bond | radicals formed | bond dissociation enthalpy (kcal/mol) |
| --- | --- | --- |
| C-N | methyl radical ([CH3]) + C[N]CC#CCC#N | 80.8 |
| C-N | C[N]C + [CH2]C#CCC#N | 68.4 |
| C-C | [CH2]N(C)C + [C]#CCC#N | 117.5 |
| C-C | [C]#CCN(C)C + [CH2]C#N | 113.3 |
| C-C | [CH2]C#CCN(C)C + [C]#N | 105.6 |
| C-H | [CH2]N(C)CC#CCC#N + hydrogen atom ([H]) | 93.4 |
| C-H | CN(C)[CH]C#CCC#N + hydrogen atom ([H]) | 81.1 |
| C-H | CN(C)CC#C[CH]C#N + hydrogen atom ([H]) | 82.9 |

CN(C)CC#CCN

| bond | radicals formed | bond dissociation enthalpy (kcal/mol) |
| --- | --- | --- |
| C-N | methyl radical ([CH3]) + C[N]CC#CCN | 80.5 |
| C-N | C[N]C + [CH2]C#CCN | 67.6 |
| C-C | [CH2]N(C)C + [C]#CCN | 115.2 |
| C-C | [C]#CCN(C)C + [CH2]N | 115.6 |
| C-N | [CH2]C#CCN(C)C + amino radical ([NH2]) | 73.5 |
| C-H | [CH2]N(C)CC#CCN + hydrogen atom ([H]) | 93.4 |
| C-H | CN(C)[CH]C#CCN + hydrogen atom ([H]) | 81.1 |
| C-H | CN(C)CC#C[CH]N + hydrogen atom ([H]) | 81.4 |
| N-H | CN(C)CC#CC[NH] + hydrogen atom ([H]) | 101.0 |

COC(=O)C#CCCO

| bond | radicals formed | bond dissociation enthalpy (kcal/mol) |
| --- | --- | --- |
| C-O | methyl radical ([CH3]) + [O]C(=O)C#CCCO | 87.8 |
| C-O | methoxy radical (C[O]) + O=[C]C#CCCO | 97.0 |
| C-C | CO[C]=O + [C]#CCCO | 122.9 |
| C-C | [C]#CC(=O)OC + [CH2]CO | 128.0 |
| C-C | [CH2]C#CC(=O)OC + [CH2]O | 76.2 |
| C-O | [CH2]CC#CC(=O)OC + hydroxyl radical ([OH]) | 96.0 |
| C-H | [CH2]OC(=O)C#CCCO + hydrogen atom ([H]) | 99.6 |
| C-H | COC(=O)C#C[CH]CO + hydrogen atom ([H]) | 89.7 |
| C-H | COC(=O)C#CC[CH]O + hydrogen atom ([H]) | 96.0 |
| O-H | COC(=O)C#CCC[O] + hydrogen atom ([H]) | 106.2 |

COCC#CC1CO1

| bond | radicals formed | bond dissociation enthalpy (kcal/mol) |
| --- | --- | --- |
| C-O | methyl radical ([CH3]) + [O]CC#CC1CO1 | 85.0 |
| C-O | methoxy radical (C[O]) + [CH2]C#CC1CO1 | 71.6 |
| C-C | [CH2]OC + [C]#CC1CO1 | 119.9 |
| C-C | [C]#CCOC + [CH]1CO1 | 128.2 |
| C-H | [CH2]OCC#CC1CO1 + hydrogen atom ([H]) | 97.0 |
| C-H | CO[CH]C#CC1CO1 + hydrogen atom ([H]) | 83.2 |
| C-H | COCC#C[C]1CO1 + hydrogen atom ([H]) | 97.0 |
| C-H | COCC#CC1[CH]O1 + hydrogen atom ([H]) | 103.7 |

COCC#CCCO

| bond | radicals formed | bond dissociation enthalpy (kcal/mol) |
| --- | --- | --- |
| C-O | methyl radical ([CH3]) + [O]CC#CCCO | 84.8 |
| C-O | methoxy radical (C[O]) + [CH2]C#CCCO | 72.4 |
| C-C | [CH2]OC + [C]#CCCO | 119.1 |
| C-C | [C]#CCOC + [CH2]CO | 126.0 |
| C-C | [CH2]C#CCOC + [CH2]O | 76.8 |
| C-O | [CH2]CC#CCOC + hydroxyl radical ([OH]) | 96.3 |
| C-H | [CH2]OCC#CCCO + hydrogen atom ([H]) | 96.6 |
| C-H | CO[CH]C#CCCO + hydrogen atom ([H]) | 85.5 |
| C-H | COCC#C[CH]CO + hydrogen atom ([H]) | 90.3 |
| C-H | COCC#CC[CH]O + hydrogen atom ([H]) | 95.8 |
| O-H | COCC#CCC[O] + hydrogen atom ([H]) | 106.1 |

COCC#CCN

| bond | radicals formed | bond dissociation enthalpy (kcal/mol) |
| --- | --- | --- |
| C-O | methyl radical ([CH3]) + NCC#CC[O] | 84.7 |
| C-O | methoxy radical (C[O]) + [CH2]C#CCN | 72.1 |
| C-C | [CH2]OC + [C]#CCN | 118.7 |
| C-C | [C]#CCOC + [CH2]N | 116.5 |
| C-N | [CH2]C#CCOC + amino radical ([NH2]) | 73.8 |
| C-H | [CH2]OCC#CCN + hydrogen atom ([H]) | 96.8 |
| C-H | CO[CH]C#CCN + hydrogen atom ([H]) | 83.7 |
| C-H | COCC#C[CH]N + hydrogen atom ([H]) | 81.3 |
| N-H | COCC#CC[NH] + hydrogen atom ([H]) | 101.3 |

COCC#CCSC

| bond | radicals formed | bond dissociation enthalpy (kcal/mol) |
| --- | --- | --- |
| C-O | methyl radical ([CH3]) + CSCC#CC[O] | 84.9 |
| C-O | methoxy radical (C[O]) + [CH2]C#CCSC | 72.1 |
| C-C | [CH2]OC + [C]#CCSC | 119.5 |
| C-C | [C]#CCOC + [CH2]SC | 116.2 |
| C-S | [CH2]C#CCOC + C[S] | 61.3 |
| C-S | COCC#CC[S] + methyl radical ([CH3]) | 75.4 |
| C-H | [CH2]OCC#CCSC + hydrogen atom ([H]) | 97.7 |
| C-H | CO[CH]C#CCSC + hydrogen atom ([H]) | 85.1 |
| C-H | COCC#C[CH]SC + hydrogen atom ([H]) | 83.6 |
| C-H | [CH2]SCC#CCOC + hydrogen atom ([H]) | 94.7 |

COCC#CC[N+](=O)[O-]

| bond | radicals formed | bond dissociation enthalpy (kcal/mol) |
| --- | --- | --- |
| C-O | methyl radical ([CH3]) + [O]CC#CC[N+](=O)[O-] | 86.1 |
| C-O | methoxy radical (C[O]) + [CH2]C#CC[N+](=O)[O-] | 73.2 |
| C-C | [CH2]OC + [C]#CC[N+](=O)[O-] | 121.8 |
| C-C | [C]#CCOC + [CH2][N+](=O)[O-] | 120.9 |
| C-H | [CH2]OCC#CC[N+](=O)[O-] + hydrogen atom ([H]) | 97.9 |
| C-H | CO[CH]C#CC[N+](=O)[O-] + hydrogen atom ([H]) | 83.7 |
| C-H | COCC#C[CH][N+](=O)[O-] + hydrogen atom ([H]) | 87.0 |
| C-N | [CH2]C#CCOC + O=[N+][O-] | 46.1 |